# Geometry and vibrations, calculated (isolated molecules, Å, at the energy minimum)

## CC(=O)O/C=C/C=C/c1ccco1, C10H10O3

Harmonic vibrations (cm^-1): 33, 44, 50, 74, 87, 142, 158, 174, 234, 286, 324, 393, 430, 458, 562, 597, 604, 655, 679, 746, 771, 803, 835, 875, 880, 899, 925, 939, 948, 1002, 1011, 1031, 1071, 1102, 1140, 1174, 1187, 1230, 1258, 1260, 1298, 1315, 1324, 1347, 1411, 1427, 1480, 1487, 1528, 1599, 1682, 1702, 1819, 3067, 3142, 3168, 3173, 3178, 3185, 3227, 3257, 3268, 3292
Zero-point energy: 469.2 kJ/mol
Entropy at 298.15 K (vibrations below 60 cm^-1 counted as 60): 477.5 J/(mol K)
Rotational constants (GHz): 3.907, 0.217, 0.206

23
CC(=O)O/C=C/C=C/c1ccco1
O 1.748 1.843 3.666
C 3.883 2.618 2.868
O -2.823 -1.576 -0.915
H 4.049 2.953 3.886
O 2.330 1.507 1.508
C 2.542 1.963 2.775
C 1.130 0.875 1.264
C -0.651 -0.724 -1.514
H 3.924 3.463 2.184
C -3.862 -2.228 -1.503
H -1.097 -0.377 0.509
C -2.301 -1.927 -3.057
C 0.870 0.416 0.036
H 4.657 1.914 2.570
C -3.599 -2.470 -2.810
H 1.607 0.550 -0.746
C -0.369 -0.254 -0.284
H -1.753 -1.924 -3.983
H 0.068 -0.607 -2.315
H 0.466 0.796 2.111
C -1.871 -1.396 -1.875
H -4.247 -2.969 -3.508
H -4.700 -2.444 -0.867

## CC(=O)O/C=C/C=C\c1ccco1, C10H10O3

Harmonic vibrations (cm^-1): 28, 44, 58, 72, 92, 142, 148, 183, 240, 296, 305, 422, 486, 494, 597, 597, 604, 659, 679, 744, 768, 775, 823, 864, 880, 900, 920, 942, 954, 1000, 1012, 1033, 1071, 1101, 1110, 1150, 1185, 1240, 1243, 1262, 1292, 1309, 1331, 1410, 1428, 1435, 1480, 1487, 1530, 1593, 1670, 1698, 1817, 3068, 3142, 3157, 3185, 3185, 3223, 3228, 3258, 3269, 3292
Zero-point energy: 470.2 kJ/mol
Entropy at 298.15 K (vibrations below 60 cm^-1 counted as 60): 475.9 J/(mol K)
Rotational constants (GHz): 2.416, 0.275, 0.248

23
CC(=O)O/C=C/C=C\c1ccco1
C 2.057 -0.012 -1.850
H 0.604 -2.555 -3.098
O -1.899 0.105 1.800
H -0.278 -0.367 -0.123
H 1.411 2.072 0.820
C 2.070 1.010 -0.836
C -3.831 -0.390 3.033
O -2.356 1.437 3.568
H -4.442 -0.348 2.134
H -4.406 -0.068 3.893
C 2.445 -1.384 -3.580
C 0.001 0.482 0.482
C -0.764 0.834 1.520
C 2.932 -0.245 -2.873
H 2.875 -1.857 -4.445
H -0.572 1.663 2.184
H 3.814 0.333 -3.086
C 1.197 1.233 0.169
H 2.917 1.679 -0.922
C 1.312 -1.763 -2.940
H -3.501 -1.419 3.161
C -2.641 0.503 2.872
O 1.058 -0.943 -1.885